Conformers, calculated (gas phase, atoms numbered as in the SMILES, hydrogens last, ±0.1 kcal/mol)

**CCCC(=O)C[C@@H](O)CF**

| conformer | shape | ΔE (kcal/mol) |
| --- | --- | --- |
| 1 | C1-C2-C3-C4 -71°; C2-C3-C4-O5 -15°; C3-C4-C6-C7 166°; C4-C6-C7-O8 63°; C6-C7-O8-H21 -61°; hydrogen bond O8-H···O5 2.06 Å | 0.00 |
| 2 | C1-C2-C3-C4 71°; C2-C3-C4-O5 11°; C3-C4-C6-C7 174°; C4-C6-C7-O8 62°; C6-C7-O8-H21 -63°; hydrogen bond O8-H···O5 2.09 Å | 0.23 |

**C=C[C@@H]1O[C@@H]1C1CC1**

| conformer | shape | ΔE (kcal/mol) |
| --- | --- | --- |
| 1 | C1-C2-C3-O4 -138°; O4-C5-C6-C7 59° | 0.00 |
| 2 | C1-C2-C3-O4 -2°; O4-C5-C6-C7 166° | 0.19 |
| 3 | C1-C2-C3-O4 -142°; O4-C5-C6-C7 168° | 0.31 |
| 4 | C1-C2-C3-O4 -141°; O4-C5-C6-C7 -119° | 2.29 |
| 5 | C1-C2-C3-O4 -15°; O4-C5-C6-C7 -48° | 4.01 |

**C=C[C@@H]1O[C@H]1C1CC1**

| conformer | shape | ΔE (kcal/mol) |
| --- | --- | --- |
| 1 | C1-C2-C3-O4 -142°; O4-C5-C6-C7 -47° | 0.00 |
| 2 | C1-C2-C3-O4 1°; O4-C5-C6-C7 -47° | 0.36 |
| 3 | C1-C2-C3-O4 -1°; O4-C5-C6-C7 59° | 1.89 |
| 4 | C1-C2-C3-O4 109°; O4-C5-C6-C7 -167° | 2.99 |